**Heats of reaction, calculated (gas phase, 298.15 K, ±0.7 kcal/mol)**

| reaction | type | reaction enthalpy (kcal/mol) | ΔG (kcal/mol) |
| --- | --- | --- | --- |
| O=C(Cc1cccs1)OO[N+](=O)[O-] + C = CCc1cccs1 + O=COO[N+](=O)[O-] | exchange of groups with methane | 8.8 | 6.1 |
| O=C(Cc1cccs1)OO[N+](=O)[O-] + C = CC(=O)OO[N+](=O)[O-] + Cc1cccs1 | exchange of groups with methane | 0.0 | -3.6 |
| O=C(Cc1ccncc1)OO[N+](=O)[O-] + ClCl = O=C(Cc1ccncc1Cl)OO[N+](=O)[O-] + Cl | chlorination of the aromatic ring | -29.0 | -28.3 |
| O=C(Cc1ccncc1)OO[N+](=O)[O-] + O[N+](=O)[O-] = O=C(Cc1ccnc([N+](=O)[O-])c1)OO[N+](=O)[O-] + O | nitration of the aromatic ring with nitric acid | -27.9 | -26.4 |
| C#CCC(=O)OP(=O)(O)O + ClCl = C#CC(Cl)C(=O)OP(=O)(O)O + Cl | chlorination of a saturated carbon | -20.8 | -19.9 |
| C#CCC(=O)OP(=O)(O)O + [H][H] = C=CCC(=O)OP(=O)(O)O | hydrogenation of the C#C bond to C=C | -42.7 | -33.9 |
| C=CCCC(=O)OP(=O)(O)O + ClCl = C=CC(Cl)CC(=O)OP(=O)(O)O + Cl | chlorination of a saturated carbon | -29.1 | -28.2 |
| C=CCCC(=O)OP(=O)(O)O + Cl = CC(Cl)CCC(=O)OP(=O)(O)O | addition of hydrogen chloride to the C=C bond | -18.5 | -7.3 |
| CC#CCC(=O)OP(=O)(O)O + [H][H] = CC=CCC(=O)OP(=O)(O)O | hydrogenation of the C#C bond to C=C | -40.5 | -30.7 |
| CC#CCC(=O)OP(=O)(O)O + O = CC#CCC(=O)O + O=P(O)(O)O | hydrolysis of the phosphate | -3.8 | -5.4 |
| CC(=O)CC(=O)OP(=O)(O)O + O = CC(O)(O)CC(=O)OP(=O)(O)O | hydration of the carbonyl group | -9.1 | 3.6 |
| CC(=O)CC(=O)OP(=O)(O)O + ClCl = CC(=O)C(Cl)C(=O)OP(=O)(O)O + Cl | chlorination of a saturated carbon | -22.7 | -21.6 |
| CC(=O)NCC(=O)OP(=O)(O)O + O = CC(=O)O + NCC(=O)OP(=O)(O)O | hydrolysis of the C(=O)-N bond | 5.7 | 2.5 |
| CC(=O)NCC(=O)OP(=O)(O)O + ClCl = CC(=O)NC(Cl)C(=O)OP(=O)(O)O + Cl | chlorination of a saturated carbon | -23.6 | -24.5 |
| CC(=O)OP(=O)(O)O + O = CC(=O)O + O=P(O)(O)O | hydrolysis of the phosphate | -3.9 | -5.3 |
| CC(=O)OP(=O)(O)O + ClCl = O=C(CCl)OP(=O)(O)O + Cl | chlorination of a saturated carbon | -21.8 | -21.2 |